Bond dissociation enthalpy by substituent, calculated (gas phase, 298.15 K, machine-learned potential, ±2 kJ/mol)

substituent: molecule; product; bond dissociation enthalpy (kJ/mol)
- tert-butyl: COc1ccccc1C(C)(C)C; COc1ccc[c]c1C(C)(C)C + [H]; 462.2
- methoxy: COc1ccccc1OC; COc1[c]cccc1OC + [H]; 470.4
- methyl: COc1ccccc1C; COc1ccc[c]c1C + [H]; 470.6
- hydroxymethyl: COc1ccccc1CO; COc1ccc[c]c1CO + [H]; 471.8
- fluoro: COc1ccccc1F; COc1ccc[c]c1F + [H]; 481.1